Geometry and vibrations, computed (isolated molecules, Å, at the energy minimum):

C#Cn1c(C#N)ccc1OCOB(O)[C@H]1CSC[C@H]1C=C, C14H15BN2O3S

Vibrational wavenumbers, cm⁻¹: 13, 27, 36, 56, 66, 75, 83, 95, 105, 113, 145, 157, 166, 203, 234, 245, 296, 306, 319, 360, 375, 413, 414, 464, 477, 490, 501, 510, 526, 556, 562, 620, 629, 636, 665, 677, 684, 686, 710, 726, 738, 766, 770, 799, 858, 868, 925, 939, 956, 971, 991, 1002, 1016, 1031, 1040, 1083, 1088, 1105, 1119, 1152, 1170, 1186, 1203, 1218, 1246, 1248, 1255, 1291, 1303, 1320, 1324, 1341, 1346, 1380, 1389, 1413, 1463, 1465, 1472, 1496, 1500, 1535, 1556, 1617, 1690, 2225, 2276, 3012, 3023, 3049, 3077, 3086, 3099, 3134, 3140, 3164, 3166, 3234, 3263, 3277, 3470, 3885
Zero-point energy: 7.479 eV
Entropy at 298.15 K (vibrations below 60 cm^-1 counted as 60): 627.5 J/(mol K)
Rotational constants (GHz): 0.454, 0.230, 0.210

36
C#Cn1c(C#N)ccc1OCOB(O)[C@H]1CSC[C@H]1C=C
C 1.40 -1.88 3.26
C 1.09 -0.75 3.00
N 0.79 0.53 2.70
C 1.69 1.59 2.63
C 3.04 1.44 3.01
N 4.16 1.32 3.32
C 1.02 2.68 2.15
C -0.33 2.30 1.91
C -0.43 0.98 2.26
O -1.46 0.11 2.27
C -2.33 0.21 1.17
O -1.67 -0.21 0.02
B -1.33 0.66 -0.99
O -1.92 1.89 -1.00
C -0.28 0.23 -2.09
C 1.05 0.96 -1.84
S 1.90 -0.01 -0.55
C 0.95 -1.53 -0.89
C 0.11 -1.26 -2.14
C -1.04 -2.21 -2.28
C -1.22 -3.01 -3.33
H 1.66 -2.88 3.50
H 1.45 3.66 2.00
H -1.12 2.93 1.53
H -2.71 1.23 1.07
H -3.14 -0.49 1.39
H -1.64 2.43 -1.73
H -0.67 0.53 -3.08
H 1.66 0.98 -2.74
H 0.93 1.98 -1.47
H 1.63 -2.36 -1.04
H 0.31 -1.75 -0.03
H 0.76 -1.39 -3.01
H -1.75 -2.22 -1.45
H -2.06 -3.68 -3.38
H -0.52 -3.01 -4.15

C#Cn1c(C#N)ccc1OCOB(O)[C@H]1CSC[C@@H]1C=C, C14H15BN2O3S

Vibrational wavenumbers, cm⁻¹: 20, 25, 36, 52, 68, 75, 94, 100, 103, 118, 128, 156, 166, 174, 204, 247, 296, 297, 313, 335, 372, 402, 414, 463, 478, 497, 499, 511, 538, 563, 567, 616, 620, 641, 659, 671, 682, 689, 724, 742, 751, 762, 766, 790, 862, 874, 906, 951, 958, 980, 989, 1020, 1027, 1038, 1042, 1076, 1090, 1101, 1122, 1140, 1183, 1191, 1221, 1232, 1240, 1251, 1264, 1306, 1320, 1321, 1337, 1337, 1348, 1367, 1380, 1411, 1463, 1467, 1479, 1493, 1499, 1531, 1559, 1620, 1688, 2226, 2274, 3003, 3042, 3056, 3066, 3077, 3121, 3122, 3126, 3141, 3162, 3235, 3265, 3281, 3470, 3895
Zero-point energy: 7.481 eV
Entropy at 298.15 K (vibrations below 60 cm^-1 counted as 60): 631.4 J/(mol K)
Rotational constants (GHz): 0.489, 0.177, 0.157

36
C#Cn1c(C#N)ccc1OCOB(O)[C@H]1CSC[C@@H]1C=C
C -1.63 3.78 -2.10
C -1.82 2.98 -1.23
N -2.08 2.07 -0.26
C -3.26 1.34 -0.10
C -4.35 1.51 -0.98
N -5.25 1.63 -1.70
C -3.10 0.52 0.99
C -1.80 0.73 1.52
C -1.20 1.69 0.73
O -0.01 2.29 0.74
C 0.88 1.84 1.74
O 1.22 0.50 1.54
B 2.12 0.16 0.57
O 2.83 1.16 -0.02
C 2.25 -1.37 0.22
C 2.56 -2.25 1.43
S 2.10 -3.96 0.97
C 1.13 -3.43 -0.48
C 0.92 -1.92 -0.34
C 0.53 -1.28 -1.63
C -0.62 -0.63 -1.83
H -1.45 4.49 -2.87
H -3.84 -0.16 1.35
H -1.34 0.22 2.35
H 0.40 1.91 2.72
H 1.74 2.49 1.67
H 3.43 0.85 -0.70
H 3.02 -1.54 -0.54
H 3.61 -2.23 1.70
H 1.97 -1.94 2.29
H 0.18 -3.97 -0.50
H 1.68 -3.66 -1.39
H 0.14 -1.74 0.40
H 1.25 -1.36 -2.45
H -0.85 -0.17 -2.78
H -1.36 -0.55 -1.04

C[Si](C)(C)[C@H]1CCC=C[C@@H]1CC(=O)O, C11H20O2Si

Vibrational wavenumbers, cm⁻¹: 31, 40, 59, 82, 122, 132, 143, 167, 168, 175, 180, 199, 216, 222, 252, 282, 310, 346, 408, 486, 510, 547, 553, 619, 635, 662, 676, 688, 698, 703, 715, 753, 767, 795, 844, 858, 862, 878, 888, 899, 938, 957, 992, 996, 1059, 1074, 1084, 1119, 1157, 1160, 1175, 1216, 1254, 1276, 1284, 1286, 1291, 1298, 1314, 1345, 1364, 1382, 1389, 1418, 1432, 1454, 1456, 1458, 1463, 1468, 1470, 1473, 1487, 1502, 1704, 1811, 2996, 3009, 3015, 3016, 3024, 3026, 3027, 3040, 3061, 3074, 3100, 3105, 3105, 3107, 3108, 3114, 3118, 3139, 3166, 3766
Zero-point energy: 7.916 eV
Entropy at 298.15 K (vibrations below 60 cm^-1 counted as 60): 546.5 J/(mol K)
Rotational constants (GHz): 0.782, 0.472, 0.367

34
C[Si](C)(C)[C@H]1CCC=C[C@@H]1CC(=O)O
C 0.31 1.74 -1.96
Si 1.15 1.08 -0.43
C 2.67 0.13 -0.95
C 1.66 2.52 0.66
C 0.06 -0.10 0.57
C -0.91 0.57 1.55
C -1.99 1.37 0.82
C -2.59 0.57 -0.30
C -2.02 -0.53 -0.80
C -0.70 -1.09 -0.34
C -0.92 -2.44 0.34
C 0.35 -3.23 0.49
O 1.37 -3.05 -0.13
O 0.23 -4.21 1.41
H -0.55 2.37 -1.73
H 1.02 2.34 -2.54
H -0.05 0.93 -2.60
H 2.41 -0.77 -1.51
H 3.33 0.74 -1.57
H 3.24 -0.20 -0.07
H 0.81 3.13 0.96
H 2.15 2.17 1.57
H 2.36 3.17 0.14
H 0.79 -0.67 1.15
H -1.40 -0.19 2.16
H -0.36 1.22 2.23
H -2.78 1.66 1.52
H -1.58 2.30 0.42
H -3.53 0.91 -0.72
H -2.52 -1.07 -1.59
H -0.10 -1.30 -1.24
H -1.38 -2.32 1.32
H -1.60 -3.07 -0.25
H 1.07 -4.68 1.42

CC/C=C\CCF, C6H11F

Vibrational wavenumbers, cm⁻¹: 25, 33, 108, 163, 225, 298, 320, 427, 520, 574, 754, 790, 816, 878, 985, 1006, 1046, 1057, 1070, 1088, 1099, 1177, 1242, 1281, 1301, 1303, 1320, 1345, 1412, 1425, 1444, 1490, 1506, 1508, 1519, 1527, 1711, 3038, 3044, 3052, 3060, 3088, 3101, 3117, 3120, 3123, 3137, 3159
Zero-point energy: 4.329 eV
Entropy at 298.15 K (vibrations below 60 cm^-1 counted as 60): 381.9 J/(mol K)
Rotational constants (GHz): 5.747, 1.037, 0.962

18
CC/C=C\CCF
C -2.62 -0.13 -0.33
C -1.23 -0.39 -0.90
C -0.38 -1.16 0.07
C 0.64 -0.69 0.79
C 1.18 0.71 0.76
C 2.49 0.76 -0.01
F 3.01 2.04 0.04
H -2.56 0.49 0.56
H -3.11 -1.07 -0.05
H -3.25 0.38 -1.06
H -1.32 -0.97 -1.82
H -0.75 0.55 -1.16
H -0.65 -2.20 0.21
H 1.15 -1.37 1.46
H 0.47 1.40 0.29
H 1.36 1.07 1.77
H 3.22 0.08 0.43
H 2.34 0.50 -1.06

C/C(=C\C(C)C)c1ccc([N+](=O)[O-])cc1, C12H15NO2

Vibrational wavenumbers, cm⁻¹: 19, 39, 52, 65, 73, 130, 160, 197, 231, 239, 249, 265, 289, 333, 397, 418, 430, 463, 483, 503, 538, 547, 640, 661, 705, 768, 773, 847, 855, 868, 871, 914, 931, 940, 976, 985, 997, 1016, 1032, 1060, 1080, 1128, 1134, 1136, 1180, 1203, 1209, 1291, 1315, 1340, 1342, 1345, 1385, 1392, 1400, 1418, 1420, 1443, 1493, 1496, 1497, 1499, 1509, 1516, 1535, 1579, 1645, 1647, 1701, 3029, 3030, 3039, 3068, 3097, 3102, 3109, 3116, 3118, 3123, 3153, 3200, 3205, 3233, 3234
Zero-point energy: 6.763 eV
Entropy at 298.15 K (vibrations below 60 cm^-1 counted as 60): 516.2 J/(mol K)
Rotational constants (GHz): 1.626, 0.234, 0.217

30
C/C(=C\C(C)C)c1ccc([N+](=O)[O-])cc1
C -0.34 2.07 0.94
C -0.03 0.67 0.47
C 0.53 -0.27 1.25
C 0.98 -0.17 2.67
C 0.14 -1.10 3.55
C 2.46 -0.52 2.78
C -0.39 0.35 -0.93
C -1.51 0.94 -1.53
C -1.88 0.63 -2.83
C -1.11 -0.28 -3.54
N -1.49 -0.62 -4.91
O -0.78 -1.40 -5.52
O -2.50 -0.09 -5.37
C 0.02 -0.87 -2.99
C 0.37 -0.55 -1.69
H -0.00 2.80 0.21
H -1.42 2.21 1.06
H 0.13 2.29 1.89
H 0.66 -1.26 0.82
H 0.84 0.85 3.03
H 0.25 -2.13 3.21
H -0.91 -0.84 3.52
H 0.48 -1.05 4.59
H 2.80 -0.48 3.81
H 3.07 0.16 2.19
H 2.63 -1.53 2.41
H -2.11 1.65 -0.98
H -2.74 1.07 -3.30
H 0.60 -1.56 -3.58
H 1.26 -0.98 -1.26

CCOCc1ccc2cnnc(C(C)(C)CC(F)(F)F)c2c1, C16H19F3N2O

Vibrational wavenumbers, cm⁻¹: 17, 24, 33, 52, 60, 80, 95, 122, 147, 175, 191, 200, 220, 239, 254, 270, 289, 299, 309, 321, 322, 347, 368, 405, 423, 448, 474, 489, 504, 522, 542, 564, 585, 596, 622, 673, 700, 710, 739, 816, 825, 828, 840, 859, 871, 897, 923, 935, 943, 946, 962, 983, 989, 1010, 1035, 1037, 1050, 1056, 1109, 1140, 1147, 1149, 1167, 1189, 1193, 1213, 1223, 1247, 1263, 1286, 1295, 1304, 1312, 1319, 1345, 1369, 1389, 1400, 1404, 1406, 1410, 1419, 1434, 1437, 1450, 1477, 1489, 1490, 1493, 1496, 1507, 1508, 1521, 1534, 1536, 1593, 1625, 1671, 2995, 3000, 3036, 3040, 3045, 3050, 3075, 3078, 3114, 3129, 3131, 3136, 3137, 3138, 3162, 3171, 3172, 3191, 3256
Zero-point energy: 9.004 eV
Entropy at 298.15 K (vibrations below 60 cm^-1 counted as 60): 619.3 J/(mol K)
Rotational constants (GHz): 0.327, 0.281, 0.190

41
CCOCc1ccc2cnnc(C(C)(C)CC(F)(F)F)c2c1
C 1.90 2.00 2.88
C 1.29 0.63 3.02
O 2.16 -0.31 2.39
C 1.66 -1.62 2.43
C 0.52 -1.86 1.47
C -0.39 -2.91 1.69
C -1.43 -3.13 0.82
C -1.59 -2.28 -0.30
C -2.67 -2.45 -1.20
N -2.88 -1.68 -2.24
N -2.02 -0.64 -2.46
C -0.99 -0.40 -1.68
C -0.14 0.79 -2.12
C -0.73 1.45 -3.37
C 1.26 0.29 -2.51
C 0.05 1.86 -1.02
C -1.18 2.39 -0.32
F -0.81 3.30 0.60
F -2.05 2.99 -1.14
F -1.85 1.43 0.33
C -0.70 -1.23 -0.54
C 0.38 -1.05 0.36
H 2.88 2.03 3.35
H 1.26 2.74 3.36
H 2.01 2.27 1.84
H 1.17 0.35 4.07
H 0.30 0.59 2.55
H 2.49 -2.28 2.18
H 1.33 -1.88 3.45
H -0.27 -3.54 2.57
H -2.14 -3.93 0.99
H -3.38 -3.25 -1.06
H -0.10 2.30 -3.64
H -0.76 0.75 -4.19
H -1.75 1.80 -3.20
H 1.18 -0.43 -3.33
H 1.79 -0.19 -1.69
H 1.86 1.13 -2.87
H 0.53 2.72 -1.47
H 0.70 1.51 -0.22
H 1.10 -0.27 0.23